Molecules relaxed and distorted, computed positions (Å). Atoms in the order of the SMILES, hydrogens last

O=[N+]([O-])/C=C/[C@@H]1C[C@H]1Oc1ccccc1

5828 meV higher:
atom x y z
O1 3.850 2.571 -0.848
N2 3.953 1.744 -0.204
O3 4.820 1.599 0.500
C4 3.122 0.668 -0.407
C5 2.033 0.657 -1.188
C6 1.024 -0.353 -1.482
C7 0.323 -0.394 -2.782
C8 -0.533 0.051 -1.659
O9 -1.496 -0.669 -1.072
C10 -1.657 -0.652 0.174
C11 -2.830 -1.352 0.646
C12 -3.190 -1.293 2.126
C13 -2.486 -0.434 3.001
C14 -1.404 0.316 2.381
C15 -1.051 0.439 1.087
H16 3.143 -0.258 0.273
H17 1.782 1.544 -1.923
H18 1.206 -1.289 -0.867
H19 0.646 0.166 -3.512
H20 0.001 -1.470 -3.093
H21 -0.750 1.145 -1.612
H22 -3.390 -1.944 0.025
H23 -3.924 -1.939 2.304
H24 -2.609 -0.324 4.068
H25 -0.993 1.033 3.069
H26 -0.324 0.962 0.774

Relaxed:
atom x y z
O1 3.803 2.713 -0.908
N2 3.959 1.706 -0.232
O3 4.863 1.538 0.578
C4 3.022 0.605 -0.373
C5 2.004 0.694 -1.224
C6 1.004 -0.354 -1.407
C7 0.322 -0.507 -2.758
C8 -0.438 0.056 -1.624
O9 -1.428 -0.764 -1.098
C10 -1.713 -0.604 0.234
C11 -2.762 -1.382 0.719
C12 -3.119 -1.295 2.055
C13 -2.438 -0.435 2.915
C14 -1.396 0.335 2.420
C15 -1.022 0.258 1.079
H16 3.263 -0.227 0.266
H17 1.909 1.608 -1.799
H18 1.130 -1.263 -0.834
H19 0.626 0.159 -3.552
H20 0.073 -1.513 -3.055
H21 -0.668 1.115 -1.611
H22 -3.280 -2.040 0.037
H23 -3.934 -1.900 2.427
H24 -2.718 -0.371 3.956
H25 -0.858 1.005 3.076
H26 -0.204 0.859 0.714

COc1ccc(C[C@@H](Br)CC(=O)O)cc1

Relaxed:
atom x y z
C1 -3.248 2.240 2.477
O2 -2.466 1.096 2.753
C3 -1.877 0.485 1.693
C4 -1.133 -0.660 1.987
C5 -0.498 -1.353 0.974
C6 -0.581 -0.929 -0.358
C7 0.148 -1.672 -1.445
C8 1.656 -1.485 -1.327
Br9 2.542 -2.597 -2.675
C10 2.099 -0.050 -1.512
C11 3.537 0.157 -1.127
O12 4.123 -0.461 -0.279
O13 4.100 1.165 -1.820
C14 -1.324 0.210 -0.632
C15 -1.977 0.921 0.376
H16 -3.632 2.578 3.434
H17 -2.647 3.032 2.028
H18 -4.082 1.998 1.815
H19 -1.073 -0.988 3.016
H20 0.070 -2.243 1.218
H21 -0.180 -1.323 -2.425
H22 -0.071 -2.739 -1.392
H23 2.030 -1.867 -0.380
H24 1.930 0.289 -2.532
H25 1.503 0.585 -0.848
H26 5.002 1.253 -1.484
H27 -1.407 0.559 -1.654
H28 -2.548 1.799 0.119

361 meV higher:
atom x y z
C1 -3.256 2.236 2.486
O2 -2.453 1.109 2.770
C3 -1.888 0.485 1.666
C4 -1.136 -0.640 2.010
C5 -0.511 -1.344 0.955
C6 -0.574 -0.948 -0.342
C7 0.166 -1.635 -1.417
C8 1.643 -1.460 -1.338
Br9 2.535 -2.619 -2.665
C10 2.098 -0.058 -1.509
C11 3.552 0.146 -1.158
O12 4.113 -0.433 -0.277
O13 4.074 1.140 -1.832
C14 -1.324 0.222 -0.633
C15 -1.984 0.936 0.343
H16 -3.651 2.614 3.398
H17 -2.640 3.043 2.001
H18 -4.050 2.030 1.807
H19 -1.054 -1.007 3.030
H20 0.073 -2.221 1.223
H21 -0.175 -1.341 -2.408
H22 -0.054 -2.729 -1.388
H23 2.019 -1.845 -0.398
H24 1.908 0.319 -2.521
H25 1.494 0.608 -0.850
H26 4.975 1.234 -1.437
H27 -1.434 0.602 -1.674
H28 -2.554 1.841 0.101

CC(=O)/C(=C/c1ccc(F)cc1)C1CC1

Relaxed:
atom x y z
C1 -1.174 -3.430 -0.559
C2 -1.285 -2.470 0.603
O3 -1.869 -2.801 1.618
C4 -0.652 -1.116 0.522
C5 0.143 -0.822 -0.526
C6 0.971 0.369 -0.746
C7 1.586 1.071 0.297
C8 2.385 2.176 0.040
C9 2.563 2.575 -1.274
F10 3.332 3.645 -1.526
C11 1.989 1.900 -2.335
C12 1.204 0.789 -2.060
C13 -0.968 -0.211 1.658
C14 -1.279 1.241 1.431
C15 -2.380 0.287 1.792
H16 -0.136 -3.712 -0.730
H17 -1.749 -4.317 -0.315
H18 -1.556 -2.985 -1.476
H19 0.199 -1.549 -1.327
H20 1.449 0.740 1.315
H21 2.872 2.720 0.835
H22 2.164 2.238 -3.345
H23 0.756 0.242 -2.878
H24 -0.492 -0.467 2.596
H25 -0.947 1.950 2.175
H26 -1.247 1.605 0.415
H27 -2.804 0.328 2.784
H28 -3.074 0.011 1.012

398 meV higher:
atom x y z
C1 -1.174 -3.430 -0.559
C2 -1.285 -2.470 0.603
O3 -1.869 -2.801 1.618
C4 -0.652 -1.116 0.522
C5 0.143 -0.822 -0.526
C6 0.971 0.369 -0.746
C7 1.586 1.071 0.297
C8 2.385 2.176 0.040
C9 2.563 2.575 -1.274
F10 3.332 3.645 -1.526
C11 1.971 1.867 -2.233
C12 1.204 0.789 -2.060
C13 -0.968 -0.211 1.658
C14 -1.279 1.241 1.431
C15 -2.380 0.287 1.792
H16 -0.136 -3.712 -0.730
H17 -1.749 -4.317 -0.315
H18 -1.556 -2.985 -1.476
H19 0.199 -1.549 -1.327
H20 1.449 0.740 1.315
H21 2.872 2.720 0.835
H22 2.164 2.238 -3.345
H23 0.756 0.242 -2.878
H24 -0.492 -0.467 2.596
H25 -0.947 1.950 2.175
H26 -1.247 1.605 0.415
H27 -2.804 0.328 2.784
H28 -3.074 0.011 1.012

C=C(C)[C@@H]1O[C@@H]1N(C)C

7970 meV higher:
atom x y z
C1 1.409 -2.410 1.323
C2 1.337 -1.090 0.382
C3 1.987 0.269 1.075
C4 0.884 -0.964 -0.818
O5 0.997 0.141 -1.820
C6 -0.213 -0.122 -1.136
N7 -0.875 0.968 -0.311
C8 -1.895 0.408 0.506
C9 -1.302 1.882 -0.924
H10 0.945 -3.310 0.776
H11 1.844 -2.141 2.155
H12 2.458 0.060 1.889
H13 2.750 0.601 0.131
H14 1.277 1.010 1.132
H15 0.660 -1.992 -1.383
H16 -0.942 -0.301 -1.837
H17 -2.326 0.836 1.281
H18 -2.821 0.087 -0.072
H19 -1.495 -0.514 1.029
H20 -0.572 2.302 -1.536
H21 -1.501 2.730 -0.482
H22 -2.151 1.898 -1.703

Relaxed:
atom x y z
C1 1.401 -2.230 1.185
C2 1.358 -1.084 0.498
C3 2.001 0.180 0.976
C4 0.667 -1.079 -0.820
O5 0.916 0.028 -1.705
C6 -0.391 -0.132 -1.188
N7 -0.847 0.853 -0.271
C8 -1.908 0.299 0.556
C9 -1.294 2.037 -0.989
H10 0.956 -3.136 0.796
H11 1.881 -2.284 2.151
H12 2.490 0.017 1.934
H13 2.742 0.519 0.252
H14 1.261 0.972 1.066
H15 0.649 -2.040 -1.324
H16 -1.117 -0.445 -1.945
H17 -2.225 1.049 1.278
H18 -2.787 -0.004 -0.033
H19 -1.531 -0.568 1.095
H20 -0.475 2.422 -1.593
H21 -1.591 2.801 -0.273
H22 -2.150 1.825 -1.647